**Computed effects of one substituent (isolated molecules, 298.15 K, from a machine-learned potential, ±1.9 kJ/mol)**

Addition of hydrogen cyanide to the carbonyl group with C#N

| substituent | molecule | product | reaction enthalpy (kJ/mol) |
| --- | --- | --- | --- |
| bromo | O=C(CO)CBr | N#CC(O)(CO)CBr | -53 |
| chloro | O=C(CO)CCl | N#CC(O)(CO)CCl | -52 |
| cyclopropyl | O=C(CO)CC1CC1 | N#CC(O)(CO)CC1CC1 | -48 |
| 4-nitrophenyl | O=C(CO)Cc1ccc([N+](=O)[O-])cc1 | N#CC(O)(CO)Cc1ccc([N+](=O)[O-])cc1 | -49 |
| allyl | C=CCCC(=O)CO | C=CCCC(O)(C#N)CO | -43 |
| propargyl | C#CCCC(=O)CO | C#CCCC(O)(C#N)CO | -46 |
| H | CC(=O)CO | CC(O)(C#N)CO | -46 |
| difluoromethyl | O=C(CO)CC(F)F | N#CC(O)(CO)CC(F)F | -43 |
| cyanomethyl | N#CCCC(=O)CO | N#CCCC(O)(C#N)CO | -42 |
| ethynyl | C#CCC(=O)CO | C#CCC(O)(C#N)CO | -49 |
| 2-thienyl | O=C(CO)Cc1cccs1 | N#CC(O)(CO)Cc1cccs1 | -53 |
| methylsulfonyl | CS(=O)(=O)CC(=O)CO | CS(=O)(=O)CC(O)(C#N)CO | -52 |
| silyl | O=C(CO)C[SiH3] | N#CC(O)(CO)C[SiH3] | -38 |
| propynyl | CC#CCC(=O)CO | CC#CCC(O)(C#N)CO | -50 |
| acetamido | CC(=O)NCC(=O)CO | CC(=O)NCC(O)(C#N)CO | -66 |
| ethyl | CCCC(=O)CO | CCCC(O)(C#N)CO | -41 |
| isopropyl | CC(C)CC(=O)CO | CC(C)CC(O)(C#N)CO | -41 |
| hydroxymethyl | O=C(CO)CCO | N#CC(O)(CO)CCO | -49 |
| 4-fluorophenyl | O=C(CO)Cc1ccc(F)cc1 | N#CC(O)(CO)Cc1ccc(F)cc1 | -50 |
| mercapto | O=C(CO)CS | N#CC(O)(CO)CS | -58 |

Bond dissociation enthalpy

| substituent | molecule | product | bond dissociation enthalpy (kJ/mol) |
| --- | --- | --- | --- |
| vinyl | C=CC(C)(C)CCN | [CH2]C(C)(C=C)CCN + [H] | 428 |
| methylthio | CSC(C)(C)CCN | [CH2]C(C)(CCN)SC + [H] | 421 |
| benzyl | CC(C)(CCN)Cc1ccccc1 | [CH2]C(C)(CCN)Cc1ccccc1 + [H] | 428 |
| methoxycarbonyl | COC(=O)C(C)(C)CCN | [CH2]C(C)(CCN)C(=O)OC + [H] | 428 |
| hydroxy | CC(C)(O)CCN | [CH2]C(C)(O)CCN + [H] | 431 |
| acetamido | CC(=O)NC(C)(C)CCN | [CH2]C(C)(CCN)NC(C)=O + [H] | 422 |
| acetoxy | CC(=O)OC(C)(C)CCN | [CH2]C(C)(CCN)OC(C)=O + [H] | 430 |
| isopropyl | CC(C)C(C)(C)CCN | [CH2]C(C)(CCN)C(C)C + [H] | 426 |
| methylsulfonyl | CC(C)(CCN)S(C)(=O)=O | [CH2]C(C)(CCN)S(C)(=O)=O + [H] | 427 |
| chloro | CC(C)(Cl)CCN | [CH2]C(C)(Cl)CCN + [H] | 426 |
| methoxy | COC(C)(C)CCN | [CH2]C(C)(CCN)OC + [H] | 427 |
| ethynyl | C#CC(C)(C)CCN | C#CC([CH2])(C)CCN + [H] | 430 |
| nitro | CC(C)(CCN)[N+](=O)[O-] | [CH2]C(C)(CCN)[N+](=O)[O-] + [H] | 432 |
| mercapto | CC(C)(S)CCN | [CH2]C(C)(S)CCN + [H] | 422 |
| phenyl | CC(C)(CCN)c1ccccc1 | [CH2]C(C)(CCN)c1ccccc1 + [H] | 427 |
| tert-butyl | CC(C)(C)C(C)(C)CCN | [CH2]C(C)(CCN)C(C)(C)C + [H] | 423 |
| fluoro | CC(C)(F)CCN | [CH2]C(C)(F)CCN + [H] | 431 |
| carbamoyl | CC(C)(CCN)C(N)=O | [CH2]C(C)(CCN)C(N)=O + [H] | 423 |
| aminomethyl | CC(C)(CN)CCN | [CH2]C(C)(CN)CCN + [H] | 425 |
| amino | CC(C)(N)CCN | [CH2]C(C)(N)CCN + [H] | 426 |

| substituent | molecule | product | bond dissociation enthalpy (kJ/mol) |
| --- | --- | --- | --- |
| hydroxymethyl | O=C(CCc1ccccc1)c1cccc(CO)c1 | O=[C]c1cccc(CO)c1 + [CH2]Cc1ccccc1 | 363 |
| cyano | N#Cc1cccc(C(=O)CCc2ccccc2)c1 | N#Cc1cccc([C]=O)c1 + [CH2]Cc1ccccc1 | 364 |
| vinyl | C=Cc1cccc(C(=O)CCc2ccccc2)c1 | C=Cc1cccc([C]=O)c1 + [CH2]Cc1ccccc1 | 359 |
| amino | Nc1cccc(C(=O)CCc2ccccc2)c1 | Nc1cccc([C]=O)c1 + [CH2]Cc1ccccc1 | 356 |
| mercapto | O=C(CCc1ccccc1)c1cccc(S)c1 | O=[C]c1cccc(S)c1 + [CH2]Cc1ccccc1 | 360 |
| methyl | Cc1cccc(C(=O)CCc2ccccc2)c1 | Cc1cccc([C]=O)c1 + [CH2]Cc1ccccc1 | 356 |
| methoxy | COc1cccc(C(=O)CCc2ccccc2)c1 | COc1cccc([C]=O)c1 + [CH2]Cc1ccccc1 | 357 |
| ethynyl | C#Cc1cccc(C(=O)CCc2ccccc2)c1 | C#Cc1cccc([C]=O)c1 + [CH2]Cc1ccccc1 | 358 |
| methylthio | CSc1cccc(C(=O)CCc2ccccc2)c1 | CSc1cccc([C]=O)c1 + [CH2]Cc1ccccc1 | 355 |
| chloro | O=C(CCc1ccccc1)c1cccc(Cl)c1 | O=[C]c1cccc(Cl)c1 + [CH2]Cc1ccccc1 | 359 |
| formyl | O=Cc1cccc(C(=O)CCc2ccccc2)c1 | O=[C]c1cccc(C=O)c1 + [CH2]Cc1ccccc1 | 361 |
| fluoro | O=C(CCc1ccccc1)c1cccc(F)c1 | O=[C]c1cccc(F)c1 + [CH2]Cc1ccccc1 | 357 |
| hydroxy | O=C(CCc1ccccc1)c1cccc(O)c1 | O=[C]c1cccc(O)c1 + [CH2]Cc1ccccc1 | 358 |
| bromo | O=C(CCc1ccccc1)c1cccc(Br)c1 | O=[C]c1cccc(Br)c1 + [CH2]Cc1ccccc1 | 360 |
| ethyl | CCc1cccc(C(=O)CCc2ccccc2)c1 | CCc1cccc([C]=O)c1 + [CH2]Cc1ccccc1 | 358 |
| H | O=C(CCc1ccccc1)c1ccccc1 | O=[C]c1ccccc1 + [CH2]Cc1ccccc1 | 356 |
| aminomethyl | NCc1cccc(C(=O)CCc2ccccc2)c1 | NCc1cccc([C]=O)c1 + [CH2]Cc1ccccc1 | 355 |